Geometry and vibrations (computed, isolated molecules, Å, at the energy minimum):

**N#Cc1cnc(OCN[C@H]2CN[C@H](NN)C2)c(CCl)n1, C11H16ClN7O**

Vibrational wavenumbers, cm⁻¹: 13, 20, 31, 40, 56, 79, 98, 116, 151, 154, 164, 184, 212, 227, 249, 311, 344, 357, 365, 407, 426, 474, 481, 498, 503, 513, 566, 575, 617, 634, 647, 672, 702, 747, 756, 782, 812, 830, 846, 878, 888, 890, 936, 948, 952, 982, 990, 1000, 1033, 1080, 1094, 1127, 1154, 1156, 1162, 1193, 1200, 1214, 1237, 1254, 1270, 1284, 1287, 1298, 1312, 1332, 1342, 1346, 1354, 1369, 1392, 1398, 1410, 1443, 1463, 1475, 1483, 1486, 1500, 1504, 1511, 1519, 1596, 1615, 1685, 2287, 3023, 3035, 3039, 3048, 3106, 3112, 3118, 3119, 3172, 3187, 3200, 3456, 3459, 3506, 3552, 3568
Zero-point energy: 764 kJ/mol
Entropy at 298.15 K (vibrations below 60 cm^-1 counted as 60): 596.4 J/(mol K)
Rotational constants (GHz): 0.589, 0.137, 0.127

36
N#Cc1cnc(OCN[C@H]2CN[C@H](NN)C2)c(CCl)n1
H -2.867 -4.103 2.496
H 3.586 2.089 0.057
N -2.097 -4.763 2.543
C 2.836 2.811 0.360
H -2.062 0.079 1.273
H -2.293 -5.513 1.895
C 1.778 2.981 -0.677
H -0.976 3.321 -3.207
N -0.217 -0.763 -1.085
H 0.736 -2.826 0.058
H -0.410 -3.803 2.928
H 1.020 -0.382 -2.682
C -0.178 3.211 -2.486
C 1.069 -0.515 -1.605
N 0.248 1.968 -2.224
C 0.377 4.314 -1.865
H -1.666 -1.718 2.644
H 0.267 -0.131 0.873
C -0.094 5.635 -2.178
C 1.224 1.854 -1.343
N -0.501 6.681 -2.461
H 3.282 3.773 0.587
O 1.739 0.670 -1.038
Cl 2.109 2.187 1.875
N 1.358 4.197 -0.948
H -0.871 -0.074 -1.428
C -1.118 -3.030 1.202
C -0.303 -0.915 0.367
H -1.597 -3.424 0.300
C -1.787 -0.865 0.808
N -2.014 -1.980 1.725
C 0.172 -2.303 0.828
H -2.417 -1.008 -0.073
H 1.759 -1.308 -1.338
H 0.803 -2.220 1.716
N -0.897 -4.126 2.101

**N#Cc1cnc(OCN[C@H]2CN[C@@H](NN)C2)c(CCl)n1, C11H16ClN7O**

Vibrational wavenumbers, cm⁻¹: 18, 20, 29, 46, 60, 80, 100, 103, 130, 137, 175, 197, 212, 244, 278, 303, 340, 354, 373, 418, 444, 460, 478, 483, 497, 533, 558, 575, 597, 640, 643, 660, 702, 733, 750, 760, 779, 818, 830, 874, 882, 904, 925, 935, 947, 950, 1000, 1010, 1023, 1050, 1105, 1115, 1127, 1153, 1167, 1196, 1199, 1228, 1236, 1251, 1259, 1280, 1283, 1297, 1306, 1317, 1335, 1341, 1358, 1360, 1393, 1404, 1414, 1443, 1445, 1474, 1486, 1489, 1500, 1519, 1524, 1528, 1596, 1615, 1667, 2287, 2987, 3029, 3030, 3045, 3099, 3103, 3108, 3137, 3171, 3182, 3200, 3428, 3534, 3559, 3573, 3582
Zero-point energy: 763 kJ/mol
Entropy at 298.15 K (vibrations below 60 cm^-1 counted as 60): 597.8 J/(mol K)
Rotational constants (GHz): 0.413, 0.167, 0.140

36
N#Cc1cnc(OCN[C@H]2CN[C@@H](NN)C2)c(CCl)n1
C -1.465 4.709 -2.068
O -2.067 0.113 0.733
H -3.536 0.505 -2.781
H -2.927 -0.655 -1.561
Cl -4.964 0.306 -0.919
H 4.369 -0.434 -0.010
C -2.520 1.412 -1.161
C 0.516 -1.334 1.267
H 4.121 -3.123 -0.534
C 2.434 -2.474 0.377
N -2.382 2.518 -1.860
H -0.433 4.148 0.344
C -1.028 3.352 -0.081
C -1.888 1.268 0.105
H -1.667 0.822 2.641
H 2.248 -1.925 2.480
H -0.511 -1.566 -0.672
N -0.007 -0.197 1.996
N -1.303 5.701 -2.641
H 0.456 0.667 1.753
C -1.402 -0.044 2.042
H 2.304 -3.513 0.692
H 1.166 -2.977 -1.181
C 0.455 -1.268 -0.269
H -0.029 -2.220 1.608
N 4.173 -1.168 -0.675
C 2.006 -1.534 1.497
H 3.372 -0.894 -1.241
H -1.875 -0.944 2.423
N -1.147 2.225 0.634
N 1.528 -2.145 -0.743
H 0.642 -0.233 -0.582
N 3.846 -2.347 0.051
C -3.368 0.322 -1.726
C -1.631 3.496 -1.316
H 2.514 -0.573 1.377

**COc1cccc(C(N)=O)c1, C8H9NO2**

Vibrational wavenumbers, cm⁻¹: 54, 98, 146, 155, 218, 281, 285, 367, 381, 422, 458, 483, 524, 574, 589, 623, 697, 719, 763, 814, 902, 912, 915, 991, 1013, 1081, 1094, 1110, 1144, 1181, 1183, 1216, 1291, 1313, 1362, 1379, 1466, 1493, 1507, 1517, 1529, 1625, 1640, 1652, 1756, 3028, 3098, 3163, 3188, 3201, 3212, 3232, 3600, 3732
Zero-point energy: 421 kJ/mol
Entropy at 298.15 K (vibrations below 60 cm^-1 counted as 60): 411.0 J/(mol K)
Rotational constants (GHz): 1.876, 0.794, 0.566

20
COc1cccc(C(N)=O)c1
C 1.191 1.182 2.767
H 0.125 1.332 2.941
C -1.525 -1.744 -0.328
C 0.032 -0.066 0.571
N -2.341 -2.047 -1.380
C 0.969 0.949 0.428
H 2.094 2.152 -0.934
H -0.515 -0.747 -2.718
H 1.440 0.132 2.930
H 1.762 1.803 3.448
C -0.520 -0.661 -0.566
O -1.596 -2.335 0.733
C -0.127 -0.258 -1.836
C 1.362 1.363 -0.849
O 1.558 1.597 1.463
H -0.291 -0.427 1.534
H 1.141 1.070 -2.951
H -3.097 -2.677 -1.177
H -2.484 -1.374 -2.109
C 0.820 0.757 -1.968

**CO[C@H](C=O)[P@](C)N1CC[C@@H]1OC[C@@H](C)c1cnnc(NO)c1, C14H23N4O4P**

Vibrational wavenumbers, cm⁻¹: 20, 26, 35, 39, 55, 66, 80, 83, 100, 107, 126, 140, 150, 168, 176, 191, 193, 207, 218, 231, 247, 250, 253, 269, 297, 306, 320, 348, 394, 426, 448, 461, 479, 486, 500, 513, 562, 580, 596, 631, 669, 670, 708, 744, 762, 768, 826, 840, 872, 886, 895, 902, 922, 924, 949, 969, 972, 989, 1010, 1025, 1033, 1044, 1051, 1054, 1078, 1114, 1126, 1131, 1145, 1152, 1158, 1164, 1173, 1182, 1185, 1212, 1223, 1224, 1232, 1266, 1293, 1299, 1314, 1325, 1335, 1343, 1345, 1370, 1382, 1387, 1397, 1409, 1430, 1436, 1468, 1477, 1481, 1483, 1486, 1496, 1501, 1501, 1509, 1512, 1517, 1536, 1596, 1653, 1762, 2963, 2994, 3010, 3024, 3028, 3031, 3040, 3050, 3052, 3078, 3081, 3100, 3103, 3116, 3117, 3129, 3131, 3144, 3166, 3185, 3222, 3550, 3772
Zero-point energy: 988 kJ/mol
Entropy at 298.15 K (vibrations below 60 cm^-1 counted as 60): 703.5 J/(mol K)
Rotational constants (GHz): 0.307, 0.191, 0.138

46
CO[C@H](C=O)[P@](C)N1CC[C@@H]1OC[C@@H](C)c1cnnc(NO)c1
H -2.107 -2.333 3.402
C 2.480 -0.533 -2.464
H 1.414 3.146 -2.132
C 0.532 -2.583 2.123
C -3.699 -1.504 0.150
H -5.297 -1.633 -1.028
C 1.590 1.426 1.682
H 0.596 4.013 -0.809
O -1.830 0.661 -3.038
H 3.550 1.222 -0.558
N -4.421 -1.130 -0.984
N -4.424 -1.966 1.162
C -2.316 -1.310 0.212
P 0.117 1.644 -0.668
O 1.679 0.616 -2.685
H 0.203 -0.519 -1.767
C 0.502 3.211 -1.540
H 2.586 -0.734 -1.396
H -0.230 -0.393 3.501
H 2.048 -1.410 -2.953
O 1.369 0.267 2.422
H 0.942 2.226 2.060
H 2.909 2.862 -0.348
C -0.211 -1.371 1.573
H 1.591 -2.352 2.225
H 3.687 0.934 1.899
H -0.335 3.458 -2.195
H 0.203 -1.122 0.593
C 2.893 1.845 0.046
C -0.639 0.802 -3.194
C -1.687 -1.605 1.396
C 3.077 1.771 1.573
N -3.821 -2.242 2.319
H -1.787 -0.926 -0.646
C -2.511 -2.073 2.433
H -0.221 1.195 -4.137
O -3.712 -1.401 -2.180
H 3.393 2.683 2.070
H 0.422 -3.441 1.461
H -0.645 0.671 2.146
H -3.413 -0.533 -2.477
C 0.008 -0.146 2.464
H 3.454 -0.326 -2.896
C 0.384 0.497 -2.132
H 0.152 -2.863 3.105
N 1.524 1.299 0.210

**CO[C@H](C=O)[P@@](C)N1CC[C@H]1OC[C@H](C)c1cnnc(NO)c1, C14H23N4O4P**

Vibrational wavenumbers, cm⁻¹: 23, 32, 40, 55, 72, 79, 85, 99, 108, 115, 122, 150, 158, 166, 171, 177, 187, 206, 222, 231, 246, 260, 276, 282, 290, 307, 310, 340, 377, 396, 425, 435, 472, 488, 518, 560, 578, 602, 619, 662, 691, 712, 749, 772, 778, 785, 827, 877, 886, 890, 891, 910, 918, 932, 939, 952, 962, 970, 994, 1024, 1036, 1039, 1049, 1063, 1096, 1120, 1129, 1138, 1152, 1154, 1165, 1167, 1178, 1181, 1191, 1208, 1219, 1224, 1244, 1271, 1273, 1291, 1320, 1323, 1338, 1339, 1357, 1367, 1381, 1387, 1412, 1414, 1443, 1446, 1468, 1475, 1480, 1480, 1484, 1496, 1502, 1503, 1512, 1513, 1515, 1524, 1592, 1652, 1760, 2940, 2958, 2984, 3014, 3026, 3027, 3028, 3034, 3040, 3086, 3089, 3092, 3103, 3112, 3113, 3128, 3131, 3147, 3170, 3202, 3223, 3547, 3732
Zero-point energy: 989 kJ/mol
Entropy at 298.15 K (vibrations below 60 cm^-1 counted as 60): 696.3 J/(mol K)
Rotational constants (GHz): 0.315, 0.192, 0.136

46
CO[C@H](C=O)[P@@](C)N1CC[C@H]1OC[C@H](C)c1cnnc(NO)c1
C 0.193 0.797 2.373
C -0.366 -0.174 -2.363
H 1.521 -0.891 2.088
C -1.527 1.719 -1.589
H -4.956 -1.437 1.375
C 3.776 0.930 -0.769
H 3.807 1.919 -0.325
O -0.742 0.583 -1.251
H -2.464 1.427 -2.063
H -1.746 2.235 -0.659
H 1.735 -1.100 -4.105
H -0.062 1.662 1.753
P 0.976 -1.379 -1.766
C 1.044 -0.106 1.488
C 2.903 0.766 -2.031
C -1.490 -0.330 3.968
H 3.232 -0.915 0.446
H -3.655 -0.822 -0.802
O -4.109 -0.387 -0.069
C 0.971 1.277 3.588
H 2.259 1.623 -2.242
C -3.144 -0.894 1.994
H 0.417 -0.584 0.735
H 0.075 0.458 -3.151
H 0.378 1.958 4.197
O 2.034 0.691 0.856
H 4.779 0.530 -0.888
H 3.424 0.466 -2.940
H 0.762 -2.568 -3.877
H -0.966 2.383 -2.252
C -1.102 0.085 2.689
C -1.496 -0.956 -2.968
N -2.627 -0.971 4.225
N -4.025 -1.318 0.996
C -1.973 -0.214 1.666
H -0.879 -0.137 4.838
H -1.288 -1.394 -3.960
C 2.820 -0.031 -0.048
N 2.207 -0.335 -1.347
N -3.469 -1.250 3.233
O -2.564 -1.146 -2.431
H 1.870 1.798 3.264
C 1.524 -1.929 -3.428
H 1.277 0.438 4.214
H 2.428 -2.523 -3.304
H -1.763 0.045 0.639